# Computed reaction energies (gas phase, 298.15 K, ±0.7 kcal/mol)

| reaction | heat of reaction (kcal/mol) |
| --- | --- |
| O=CN(CCl)CCC(=O)O + water (O) → O=CN(CO)CCC(=O)O + hydrogen chloride (Cl) | 2.6 |
| O=CN(CCl)CCC(=O)O + chlorine (ClCl) → O=CN(CCl)CC(Cl)C(=O)O + hydrogen chloride (Cl) | -24.7 |
| O=CN(CCl)CCC(=O)O + hydrogen peroxide (OO) → O=C(O)CCN(CCl)C(=O)O + water (O) | -82.3 |
| O=CN(CCl)CCC(=O)O + methane (C) → propionic acid (CCC(=O)O) + CN(C=O)CCl | 5.4 |
| O=CN(CCl)CCC(=O)O + water (O) → O=C(O)CCNCCl + formic acid (O=CO) | 5.0 |
| O=CN(CCl)CCC(=O)O + chlorine (ClCl) → O=CN(CCl)C(Cl)CC(=O)O + hydrogen chloride (Cl) | -26.2 |
| O=CN(CCl)CCC(=O)O + methylamine (CN) → CNC(=O)CCN(C=O)CCl + water (O) | -7.5 |
| O=CN(CCl)CCC(=O)O + methane (C) → acetic acid (CC(=O)O) + CCN(C=O)CCl | 4.1 |